# Computed reaction enthalpies from bond strengths (gas phase, 298.15 K, bond dissociation enthalpies in kJ/mol, machine-learned potential, ±2 kJ/mol)

C#CCC=NCCN + ClCl → Cl + C#CCC=NC(Cl)CN
Broken: H-C in C#CCC=NCCN 367.7, Cl-Cl in ClCl 242.0
Formed: H-Cl in Cl 431.1, C-Cl in C#CCC=NC(Cl)CN 307.8
ΔH = 609.7 - 738.9 = -129.2 kJ/mol

C#CCC=NCCO + ClCl → OCCN=CCCl + C#CCl
Broken: C-C in C#CCC=NCCO 471.8, Cl-Cl in ClCl 242.0
Formed: C-Cl in OCCN=CCCl 299.9, C-Cl in C#CCl 458.6
ΔH = 713.8 - 758.5 = -44.7 kJ/mol

C#CCC=NCCl + [H][H] → CC=NCCl + C#C
Broken: C-C in C#CCC=NCCl 460.4, H-H in [H][H] 435.4
Formed: C-H in CC=NCCl 370.4, C-H in C#C 557.2
ΔH = 895.8 - 927.6 = -31.8 kJ/mol

C#CCN=CCC1CC1 + S → C#CS + CN=CCC1CC1
Broken: C-C in C#CCN=CCC1CC1 464.3, S-H in S 380.5
Formed: C-S in C#CS 449.8, C-H in CN=CCC1CC1 372.5
ΔH = 844.8 - 822.3 = 22.5 kJ/mol